**Computed electron affinities of radicals (gas phase, 298.15 K, ±1.9 kJ/mol)**

radical	anion	electron affinity (kJ/mol)
CCOC1=C[N]N=C1	CCOc1cn[n-]c1	237
[O]CC1C2C=CC=CC21	[O-]CC1C2C=CC=CC21	207
Cc1cccc([N]S(=O)(=O)c2cccc3ccccc23)c1	Cc1cccc([N-]S(=O)(=O)c2cccc3ccccc23)c1	313
C=CC(C[O])N=C=O	C=CC(C[O-])N=C=O	245
CSCOB([O])O	CSCOB([O-])O	299